Enthalpies of isomers, computed (isolated molecules, 298.15 K)

**C4H5NS2 (±1.4 kJ/mol)**

| isomer | enthalpy above the lowest of these (kJ/mol) |
| --- | --- |
| N#CCCC(=S)S | 32.4 |
| Sc1ccc(S)[nH]1 | 0.0 |

**C9H9NO2S (±1 kJ/mol)**

| isomer | enthalpy above the lowest of these (kJ/mol) |
| --- | --- |
| O=C(Cc1ccccc1)O/N=C/S | 12.4 |
| O=C(Cc1ccccc1)O/N=C\S | 0.0 |

**C5H9NO2 (±0.8 kJ/mol)**

| isomer | enthalpy above the lowest of these (kJ/mol) |
| --- | --- |
| CO[C@H]1N[C@@H]1[C@H]1CO1 | 2.9 |
| CO[C@H]1N[C@H]1[C@H]1CO1 | 6.4 |
| CO[C@H]1N[C@@H]1[C@@H]1CO1 | 0.0 |
| CO[C@H]1N[C@H]1[C@@H]1CO1 | 7.0 |

**C13H23N5O4S2 (±1.4 kJ/mol)**

| isomer | enthalpy above the lowest of these (kJ/mol) |
| --- | --- |
| NS(=O)(=O)[C@H]1CCCC[C@@]1(COc1nnns1)OCN1CCCC1 | 0.0 |
| NS(=O)(=O)[C@H]1CCCC[C@]1(COc1nnns1)OCN1CCCC1 | 2.3 |

**C3HBrFNO (±1.4 kJ/mol)**

| isomer | enthalpy above the lowest of these (kJ/mol) |
| --- | --- |
| Fc1cc(Br)no1 | 89.5 |
| Fc1coc(Br)n1 | 0.0 |

**C9H18Si (±0.8 kJ/mol)**

| isomer | enthalpy above the lowest of these (kJ/mol) |
| --- | --- |
| C/C(=C/[Si](C)(C)C)C1CC1 | 0.0 |
| C/C(=C\[Si](C)(C)C)C1CC1 | 0.5 |

**C10H9ClOS (±2 kJ/mol)**

| isomer | enthalpy above the lowest of these (kJ/mol) |
| --- | --- |
| CC(=O)C(=S)Cc1ccc(Cl)cc1 | 0.0 |
| C[S@](=O)C=C=Cc1ccc(Cl)cc1 | 174.2 |
| C[S@](=O)C1=C[C@@H]1c1ccc(Cl)cc1 | 263.0 |

**C7H9N3O (±2 kJ/mol)**

| isomer | enthalpy above the lowest of these (kJ/mol) |
| --- | --- |
| CN(C)c1ncc(C=O)cn1 | 78.7 |
| CCc1cnc(C(N)=O)nc1 | 0.0 |
| CC(=O)c1ncc(CN)cn1 | 85.2 |